## Computed bonds broken and formed (isolated molecules, 298.15 K, bond dissociation enthalpies in kJ/mol, from a machine-learned potential, ±2 kJ/mol)

C=CC(C)=Cc1ccccc1 + Cl -> C=CC(=Cc1ccccc1)CCl + [H][H]: ΔH 62.9 kJ/mol
  broken: C-H in C=CC(C)=Cc1ccccc1 359.9, Cl-H in Cl 431.1
  formed: C-Cl in C=CC(=Cc1ccccc1)CCl 292.7, H-H in [H][H] 435.4